Conformers of CC(C)(CC(=O)O)[C@@H]1C[C@H]2S[C@H]2S1 (computed, isolated molecules, atoms numbered as in the SMILES, hydrogens last, from a machine-learned potential, ±0.1 kcal/mol):

conformer: shape | ΔE (kcal/mol)
- 1: C1-C2-C4-C5 62°; C2-C4-C5-O6 83°; C4-C5-O7-H22 179°; C1-C2-C8-C9 -177° | 0.00
- 2: C1-C2-C4-C5 62°; C2-C4-C5-O6 -4°; C4-C5-O7-H22 179°; C1-C2-C8-C9 -176° | 0.20
- 3: C1-C2-C4-C5 50°; C2-C4-C5-O6 74°; C4-C5-O7-H22 179°; C1-C2-C8-C9 -63° | 0.39
- 4: C1-C2-C4-C5 -179°; C2-C4-C5-O6 -5°; C4-C5-O7-H22 179°; C1-C2-C8-C9 62° | 0.56
- 5: C1-C2-C4-C5 67°; C2-C4-C5-O6 -75°; C4-C5-O7-H22 -179°; C1-C2-C8-C9 60° | 0.56